## Conformers, computed (isolated molecules, atoms numbered as in the SMILES, hydrogens last, ±0.4 kJ/mol)

### C=CCOC/C=C\Oc1ccccc1

conformer: shape | ΔE (kJ/mol)
1: C1-C2-C3-O4 0°; C2-C3-O4-C5 -179°; C3-O4-C5-C6 -72°; O4-C5-C6-C7 127°; C6-C7-O8-C9 -150° | 0.00
2: C1-C2-C3-O4 -8°; C2-C3-O4-C5 -81°; C3-O4-C5-C6 -76°; O4-C5-C6-C7 113°; C6-C7-O8-C9 -147° | 0.85

### C=CCOC/C=C/P(C)C

1: C1-C2-C3-O4 0°; C2-C3-O4-C5 180°; C3-O4-C5-C6 -180°; O4-C5-C6-C7 0°; C6-C7-P8-C9 131° | 0.00
2: C1-C2-C3-O4 3°; C2-C3-O4-C5 -169°; C3-O4-C5-C6 81°; O4-C5-C6-C7 7°; C6-C7-P8-C9 128° | 0.44
3: C1-C2-C3-O4 -5°; C2-C3-O4-C5 166°; C3-O4-C5-C6 -81°; O4-C5-C6-C7 -6°; C6-C7-P8-C9 131° | 0.45
4: C1-C2-C3-O4 -8°; C2-C3-O4-C5 -82°; C3-O4-C5-C6 173°; O4-C5-C6-C7 -3°; C6-C7-P8-C9 131° | 1.11
5: C1-C2-C3-O4 0°; C2-C3-O4-C5 -178°; C3-O4-C5-C6 -69°; O4-C5-C6-C7 128°; C6-C7-P8-C9 -129° | 1.53

### C=CCOC/C=C\S

1: C1-C2-C3-O4 -123°; C2-C3-O4-C5 64°; C3-O4-C5-C6 59°; O4-C5-C6-C7 51°; C6-C7-S8-H18 -11° | 0.00
2: C1-C2-C3-O4 124°; C2-C3-O4-C5 177°; C3-O4-C5-C6 -65°; O4-C5-C6-C7 -50°; C6-C7-S8-H18 10° | 2.26
3: C1-C2-C3-O4 125°; C2-C3-O4-C5 -70°; C3-O4-C5-C6 180°; O4-C5-C6-C7 141°; C6-C7-S8-H18 -159° | 4.26
4: C1-C2-C3-O4 -128°; C2-C3-O4-C5 -179°; C3-O4-C5-C6 -72°; O4-C5-C6-C7 120°; C6-C7-S8-H18 -165° | 4.32
5: C1-C2-C3-O4 127°; C2-C3-O4-C5 174°; C3-O4-C5-C6 -72°; O4-C5-C6-C7 120°; C6-C7-S8-H18 -167° | 4.47

### C=CCOC/C=C/S(C)(=O)=O

1: C1-C2-C3-O4 125°; C2-C3-O4-C5 -69°; C3-O4-C5-C6 -178°; O4-C5-C6-C7 2°; C6-C7-S8-C9 115° | 0.00
2: C1-C2-C3-O4 3°; C2-C3-O4-C5 -177°; C3-O4-C5-C6 -178°; O4-C5-C6-C7 0°; C6-C7-S8-C9 -113° | 1.30
3: C1-C2-C3-O4 123°; C2-C3-O4-C5 -73°; C3-O4-C5-C6 -84°; O4-C5-C6-C7 -5°; C6-C7-S8-C9 116° | 1.46
4: C1-C2-C3-O4 125°; C2-C3-O4-C5 177°; C3-O4-C5-C6 -180°; O4-C5-C6-C7 2°; C6-C7-S8-C9 113° | 1.51

### C=CCOC/C=C\S(C)(=O)=O

1: C1-C2-C3-O4 -120°; C2-C3-O4-C5 -178°; C3-O4-C5-C6 -160°; O4-C5-C6-C7 58°; C6-C7-S8-C9 -90° | 0.00
2: C1-C2-C3-O4 124°; C2-C3-O4-C5 176°; C3-O4-C5-C6 179°; O4-C5-C6-C7 -169°; C6-C7-S8-C9 107° | 1.24
3: C1-C2-C3-O4 -10°; C2-C3-O4-C5 -80°; C3-O4-C5-C6 180°; O4-C5-C6-C7 169°; C6-C7-S8-C9 -108° | 2.61
4: C1-C2-C3-O4 0°; C2-C3-O4-C5 -178°; C3-O4-C5-C6 -176°; O4-C5-C6-C7 -103°; C6-C7-S8-C9 70° | 4.19
5: C1-C2-C3-O4 12°; C2-C3-O4-C5 77°; C3-O4-C5-C6 159°; O4-C5-C6-C7 -60°; C6-C7-S8-C9 90° | 4.39

### C=CCOC/C=C/c1ccc(C(F)(F)F)cc1

1: C1-C2-C3-O4 -3°; C2-C3-O4-C5 177°; C3-O4-C5-C6 177°; O4-C5-C6-C7 -4°; C6-C7-C8-C9 165° | 0.00
2: C1-C2-C3-O4 1°; C2-C3-O4-C5 -176°; C3-O4-C5-C6 -69°; O4-C5-C6-C7 125°; C6-C7-C8-C9 -175° | 0.49
3: C1-C2-C3-O4 -5°; C2-C3-O4-C5 164°; C3-O4-C5-C6 -82°; O4-C5-C6-C7 -7°; C6-C7-C8-C9 -171° | 0.57
4: C1-C2-C3-O4 124°; C2-C3-O4-C5 175°; C3-O4-C5-C6 178°; O4-C5-C6-C7 -3°; C6-C7-C8-C9 162° | 0.90
5: C1-C2-C3-O4 -1°; C2-C3-O4-C5 179°; C3-O4-C5-C6 173°; O4-C5-C6-C7 125°; C6-C7-C8-C9 -12° | 1.64